Computed proton affinities (gas phase, 298.15 K, from a machine-learned potential, ±2 kJ/mol):

Cc1csc(C(N)=O)n1:

| ion formed | atom | proton affinity (kJ/mol) |
| --- | --- | --- |
| Cc1csc(C(N)=O)[nH+]1 | N | 904.7 |
| Cc1csc(C(N)=[OH+])n1 | O | 881.3 |

C=CCOC(=O)C(O)CN:

| ion formed | atom | proton affinity (kJ/mol) |
| --- | --- | --- |
| C=CCOC(=O)C(O)C[NH3+] | N | 939.9 |

C#CCCOOC(C)=O:

| ion formed | atom | proton affinity (kJ/mol) |
| --- | --- | --- |
| C#CCCOOC(C)=[OH+] | O | 847.4 |
| C#CCC[OH+]OC(C)=O | O | 791.0 |
| C#CCCO[OH+]C(C)=O | O | 756.1 |

NC(=S)Nc1ccco1:

| ion formed | atom | proton affinity (kJ/mol) |
| --- | --- | --- |
| NC(=[SH+])Nc1ccco1 | S | 908.9 |

CCCC(=O)CCO:

| ion formed | atom | proton affinity (kJ/mol) |
| --- | --- | --- |
| CCCC(=[OH+])CCO | O | 834.1 |

C=CC(CC(C=C)c1ccc(C)cc1)OC:

| ion formed | atom | proton affinity (kJ/mol) |
| --- | --- | --- |
| C=CC(CC(C=C)c1ccc(C)cc1)[OH+]C | O | 866.2 |

O=C(CC1CO1)CC(O)C1CC1:

| ion formed | atom | proton affinity (kJ/mol) |
| --- | --- | --- |
| OC(CC(=[OH+])CC1CO1)C1CC1 | O | 884.6 |

CC(=O)Oc1cc(N)n[nH]1:

| ion formed | atom | proton affinity (kJ/mol) |
| --- | --- | --- |
| CC(=O)Oc1cc(N)[nH+][nH]1 | N | 943.9 |
| CC(=O)Oc1cc([NH3+])n[nH]1 | N | 889.1 |
| CC(=[OH+])Oc1cc(N)n[nH]1 | O | 802.9 |

CC(C)(C)c1cc(Cl)cc(C(N)=O)c1:

| ion formed | atom | proton affinity (kJ/mol) |
| --- | --- | --- |
| CC(C)(C)c1cc(Cl)cc(C(N)=[OH+])c1 | O | 888.5 |

COc1n[nH]c(C#N)n1:

| ion formed | atom | proton affinity (kJ/mol) |
| --- | --- | --- |
| COc1n[nH]c(C#N)[nH+]1 | N | 854.5 |
| COc1nc(C#N)[nH][nH+]1 | N | 829.7 |
| COc1n[nH]c(C#[NH+])n1 | N | 753.6 |
| C[OH+]c1n[nH]c(C#N)n1 | O | 712.5 |